# Proton affinities of COCNC[N+](=O)[O-] (computed, isolated molecules, 298.15 K, ±0.5 kcal/mol)

| ion formed | atom | proton affinity (kcal/mol) |
| --- | --- | --- |
| C[OH+]CNC[N+](=O)[O-] | O | 202.8 |
| COC[NH2+]C[N+](=O)[O-] | N | 201.6 |